Reaction thermochemistry, computed (gas phase, 298.15 K, from a machine-learned potential, ±3 kJ/mol)

| reaction | type | heat of reaction (kJ/mol) |
| --- | --- | --- |
| C=CN1CCOC(CN)C1 + chlorine (ClCl) -> C=CN1CCOC(Cl)(CN)C1 + hydrogen chloride (Cl) | chlorination of a saturated carbon | -144 |
| C=CN1CCOC(CN)C1 + 1,3-butadiene (C=CC=C) -> NCC1CN(C2CC=CCC2)CCO1 | Diels-Alder reaction with 1,3-butadiene | -142 |
| C=CN1CCOC(CN)C1 + methane (C) -> C=CN1CCOC(C)C1 + methylamine (CN) | exchange of groups with methane | 19 |
| C=CN1CCOC(CN)C1 + hydrogen bromide (Br) -> NCC1CN(CCBr)CCO1 | addition of hydrogen bromide to the C=C bond | -48 |
| C=CN1CCOC(CN)C1 + chlorine (ClCl) -> C=CN1CCOC(C(N)Cl)C1 + hydrogen chloride (Cl) | chlorination of a saturated carbon | -143 |
| C=CN1CCOC(CN)C1 + water (O) -> NCC1CN(CCO)CCO1 | addition of water to the C=C bond | -24 |
| C=CN1CCOC(CN)C1 + hydrogen chloride (Cl) -> NCC1CN(CCCl)CCO1 | addition of hydrogen chloride to the C=C bond | -38 |
| C=CN1CCOC(CN)C1 + water (O) -> CC(O)N1CCOC(CN)C1 | addition of water to the C=C bond | -48 |
| C=CN1CCOC(CO)C1 + bromine (BrBr) -> OCC1CN(C(Br)CBr)CCO1 | addition of bromine to the C=C bond | -103 |
| C=CN1CCOC(CO)C1 + water (O) -> OCCN1CCOC(CO)C1 | addition of water to the C=C bond | -24 |
| C=CN1CCOC(CO)C1 + water (O) -> CC(O)N1CCOC(CO)C1 | addition of water to the C=C bond | -48 |
| C=CN1CCOC(CO)C1 + chlorine (ClCl) -> C=CN1CCOC(CO)C1Cl + hydrogen chloride (Cl) | chlorination of a saturated carbon | -134 |
| C=CN1CCOC(CO)C1 + methane (C) -> C=CN1CCOC(C)C1 + methanol (CO) | exchange of groups with methane | 25 |
| C=CN1CCOC(CO)C1 -> C=CN1CCOC(=C)C1 + water (O) | loss of water | 38 |
| C=CN1CCOC(CO)C1 + hydrogen chloride (Cl) -> OCC1CN(CCCl)CCO1 | addition of hydrogen chloride to the C=C bond | -38 |
| C=CN1CCOC(CO)C1 + hydrogen bromide (Br) -> OCC1CN(CCBr)CCO1 | addition of hydrogen bromide to the C=C bond | -47 |